Calculated bond dissociation enthalpies (isolated molecules, 298.15 K, from a machine-learned potential, ±2 kJ/mol)

**CS(=O)(=O)CC#CCN**

bond	radicals formed	bond dissociation enthalpy (kJ/mol)
C-S	methyl radical, [CH3] + NCC#CC[S](=O)=O	303.8
C-S	C[S](=O)=O + [CH2]C#CCN	247.3
C-C	[CH2]S(C)(=O)=O + [C]#CCN	525.1
C-C	[C]#CCS(C)(=O)=O + [CH2]N	494.6
C-N	[CH2]C#CCS(C)(=O)=O + amino radical, [NH2]	308.9
C-H	[CH2]S(=O)(=O)CC#CCN + hydrogen atom, [H]	438.1
C-H	CS(=O)(=O)[CH]C#CCN + hydrogen atom, [H]	378.2
C-H	CS(=O)(=O)CC#C[CH]N + hydrogen atom, [H]	339.5
N-H	CS(=O)(=O)CC#CC[NH] + hydrogen atom, [H]	424.7

**CSCC#CCC(C)=O**

bond	radicals formed	bond dissociation enthalpy (kJ/mol)
C-S	methyl radical, [CH3] + CC(=O)CC#CC[S]	314.8
C-S	C[S] + [CH2]C#CCC(C)=O	256.1
C-C	[CH2]SC + [C]#CCC(C)=O	489.2
C-C	[C]#CCSC + [CH2]C(C)=O	495.7
C-C	[CH2]C#CCSC + acetyl radical, C[C]=O	299.0
C-C	CSCC#CC[C]=O + methyl radical, [CH3]	357.4
C-H	[CH2]SCC#CCC(C)=O + hydrogen atom, [H]	397.7
C-H	CS[CH]C#CCC(C)=O + hydrogen atom, [H]	350.5
C-H	CSCC#C[CH]C(C)=O + hydrogen atom, [H]	347.8
C-H	[CH2]C(=O)CC#CCSC + hydrogen atom, [H]	400.6

**CSCC#CCC(C)C**

bond	radicals formed	bond dissociation enthalpy (kJ/mol)
C-S	methyl radical, [CH3] + CC(C)CC#CC[S]	314.3
C-S	C[S] + [CH2]C#CCC(C)C	255.3
C-C	[CH2]SC + [C]#CCC(C)C	485.8
C-C	[C]#CCSC + [CH2]C(C)C	526.2
C-C	[CH2]C#CCSC + isopropyl radical, C[CH]C	323.8
C-C	C[CH]CC#CCSC + methyl radical, [CH3]	375.5
C-H	[CH2]SCC#CCC(C)C + hydrogen atom, [H]	394.4
C-H	CS[CH]C#CCC(C)C + hydrogen atom, [H]	351.3
C-H	CSCC#C[CH]C(C)C + hydrogen atom, [H]	373.2
C-H	CSCC#CC[C](C)C + hydrogen atom, [H]	409.4
C-H	[CH2]C(C)CC#CCSC + hydrogen atom, [H]	426.8

**CSCC#CCC1CC1**

bond	radicals formed	bond dissociation enthalpy (kJ/mol)
C-S	methyl radical, [CH3] + [S]CC#CCC1CC1	314.2
C-S	C[S] + [CH2]C#CCC1CC1	255.2
C-C	[CH2]SC + [C]#CCC1CC1	486.1
C-C	[C]#CCSC + [CH2]C1CC1	511.0
C-C	[CH2]C#CCSC + [CH]1CC1	365.3
C-H	[CH2]SCC#CCC1CC1 + hydrogen atom, [H]	393.8
C-H	CS[CH]C#CCC1CC1 + hydrogen atom, [H]	345.3
C-H	CSCC#C[CH]C1CC1 + hydrogen atom, [H]	358.8
C-H	CSCC#CC[C]1CC1 + hydrogen atom, [H]	447.3
C-H	CSCC#CCC1[CH]C1 + hydrogen atom, [H]	454.5

**CSCC#CCN(C)C**

bond	radicals formed	bond dissociation enthalpy (kJ/mol)
C-S	methyl radical, [CH3] + CN(C)CC#CC[S]	314.7
C-S	C[S] + [CH2]C#CCN(C)C	255.9
C-C	[CH2]SC + [C]#CCN(C)C	483.4
C-C	[C]#CCSC + [CH2]N(C)C	486.4
C-N	[CH2]C#CCSC + C[N]C	283.8
C-N	C[N]CC#CCSC + methyl radical, [CH3]	337.2
C-H	[CH2]SCC#CCN(C)C + hydrogen atom, [H]	397.0
C-H	CS[CH]C#CCN(C)C + hydrogen atom, [H]	350.3
C-H	CSCC#C[CH]N(C)C + hydrogen atom, [H]	339.3
C-H	[CH2]N(C)CC#CCSC + hydrogen atom, [H]	388.6

**CSCC#CCO**

bond	radicals formed	bond dissociation enthalpy (kJ/mol)
C-S	methyl radical, [CH3] + OCC#CC[S]	315.1
C-S	C[S] + [CH2]C#CCO	255.1
C-C	[CH2]SC + [C]#CCO	486.6
C-C	[C]#CCSC + [CH2]O	499.8
C-O	[CH2]C#CCSC + hydroxyl radical, [OH]	336.6
C-H	[CH2]SCC#CCO + hydrogen atom, [H]	396.0
C-H	CS[CH]C#CCO + hydrogen atom, [H]	342.6
C-H	CSCC#C[CH]O + hydrogen atom, [H]	347.8
O-H	CSCC#CC[O] + hydrogen atom, [H]	444.1